# Calculated enthalpies of isomers (isolated molecules, 298.15 K)

## C11H15OP (±0.2 kcal/mol)

isomer	relative enthalpy (kcal/mol)
CP(C)C/C(O)=C/c1ccccc1	0.0
CP(C)C/C(O)=C\c1ccccc1	1.6

## C14H21N5O3S (±1 kcal/mol)

isomer	relative enthalpy (kcal/mol)
CC(=O)N[C@H]1CC[C@]2(Sc3ncn[nH]3)NCO[C@@H]3CCO[C@]32C1	0.0
C[C@H]1CN(C)CS[C@H](NC(=O)[C@@H]2CO2)[C@@H]1C(=O)Nc1ncc[nH]1	9.3
CC(=O)N(C[C@H]1C[C@]2(NO)CCN[C@@H]2S1)c1nc(O)ccc1N	11.2
CCc1nc(N(C)CCc2ncncc2S(C)(=O)=O)[nH]c1OC	21.4
CCOC(C)(C)ONc1c(N)ccc(N(C)c2nnco2)c1S	54.4
CC1(C)CC(/C=N/O)(CCC[C@H]2S[C@@]2(O)/N=C/c2nnno2)C1	113.0

## C15H9F3N2OS2 (±0.3 kcal/mol)

isomer	relative enthalpy (kcal/mol)
N#Cc1cc(CC(F)(F)F)ccc1/C(S)=C(/C=O)c1ccsn1	0.0
N#Cc1cc(CC(F)(F)F)ccc1/C(S)=C(\C=O)c1ccsn1	0.2

## C8H13F3S (±0.2 kcal/mol)

isomer	relative enthalpy (kcal/mol)
C[C@H]1CCC[C@H](C(F)(F)F)CS1	0.0
C[C@H]1CCC[C@@H](C(F)(F)F)CS1	0.5

## C12H14O2 (±0.6 kcal/mol)

isomer	relative enthalpy (kcal/mol)
CCCC(=O)c1cccc(C(C)=O)c1	0.0
CC(C)CC(=O)c1cccc(C=O)c1	4.7
C=C(C)[C@H](OC(C)=O)c1ccccc1	6.7
C=C(C)[C@H](C(=O)OC)c1ccccc1	11.9
CC(=O)O[C@H](c1ccccc1)C1CC1	15.2
O=C(CC1CCC1)Oc1ccccc1	18.1
O=C(CCO)c1cccc(C2CC2)c1	24.5
CC(=O)C[C@H](c1ccccc1)[C@H]1CO1	31.6

## C6H13NO (±0.4 kcal/mol)

isomer	relative enthalpy (kcal/mol)
CCO[C@H]1CCCN1	0.0
C=CC[C@H](N)CCO	5.4
ONC1CCCCC1	18.2
COC/C=C/CCN	18.8

## C8H11F3O2 (±0.2 kcal/mol)

isomer	relative enthalpy (kcal/mol)
CC(C)/C=C/C(=O)COC(F)(F)F	0.0
CC(C)/C=C\C(=O)COC(F)(F)F	1.9

## C8H14O3 (±0.2 kcal/mol)

isomer	relative enthalpy (kcal/mol)
COCC(=O)/C=C(\O)C(C)C	0.0
COCC(=O)/C=C(/O)C(C)C	10.6